Vibrations (computed, isolated molecules, harmonic):

**C=C(C)C[C@](O)(CCl)OC, C7H13ClO2**

Frequencies (harmonic, cm-1): 50, 92, 103, 125, 163, 184, 193, 215, 282, 322, 354, 393, 423, 440, 464, 481, 582, 638, 720, 789, 822, 850, 880, 922, 930, 1002, 1017, 1065, 1074, 1095, 1116, 1137, 1186, 1215, 1253, 1279, 1309, 1316, 1346, 1412, 1429, 1451, 1471, 1479, 1488, 1489, 1508, 1512, 1525, 1692, 3029, 3038, 3062, 3104, 3108, 3109, 3121, 3138, 3138, 3148, 3172, 3228, 3738
Zero-point energy: 5.295 eV
Entropy at 298.15 K (vibrations below 60 cm^-1 counted as 60): 444.3 J/(mol K)
Rotational constants (GHz): 1.659, 0.720, 0.680

**O=[N+]([O-])CCOc1ccc2cccnc2c1, C11H10N2O3**

Frequencies (harmonic, cm-1): 30, 33, 38, 89, 120, 147, 187, 273, 302, 327, 352, 413, 470, 480, 484, 533, 549, 556, 618, 626, 668, 697, 739, 780, 787, 792, 847, 871, 898, 908, 953, 968, 977, 990, 996, 1031, 1052, 1105, 1131, 1140, 1152, 1204, 1232, 1249, 1270, 1290, 1297, 1358, 1372, 1387, 1406, 1426, 1434, 1471, 1481, 1493, 1510, 1547, 1620, 1624, 1644, 1672, 3033, 3094, 3104, 3164, 3181, 3181, 3183, 3210, 3210, 3226
Zero-point energy: 5.436 eV
Entropy at 298.15 K (vibrations below 60 cm^-1 counted as 60): 478.3 J/(mol K)
Rotational constants (GHz): 1.650, 0.224, 0.208

**CC(=O)NCC(=S)c1ccccc1, C10H11NOS**

Frequencies (harmonic, cm-1): 27, 45, 59, 76, 97, 136, 193, 230, 258, 340, 387, 411, 437, 459, 482, 512, 611, 623, 627, 657, 702, 730, 787, 867, 868, 959, 974, 1004, 1008, 1014, 1018, 1046, 1059, 1074, 1104, 1129, 1175, 1196, 1214, 1236, 1282, 1315, 1334, 1364, 1384, 1407, 1478, 1482, 1496, 1496, 1531, 1557, 1624, 1642, 1744, 3057, 3072, 3127, 3136, 3160, 3184, 3193, 3200, 3206, 3211, 3649
Zero-point energy: 5.217 eV
Entropy at 298.15 K (vibrations below 60 cm^-1 counted as 60): 473.3 J/(mol K)
Rotational constants (GHz): 0.825, 0.579, 0.382